## Electron affinities of radicals (computed, isolated molecules, 298.15 K, machine-learned potential, ±2 kJ/mol)

{"radical": "Cc1ccc(C([O])C(O)CCN)cc1", "anion": "Cc1ccc(C([O-])C(O)CCN)cc1", "electron_affinity_kj_per_mol": 268}
{"radical": "Cc1ccc(C(O)C([O])CCN)cc1", "anion": "Cc1ccc(C(O)C([O-])CCN)cc1", "electron_affinity_kj_per_mol": 271}
{"radical": "COC(=O)N1CC(SC)[CH]C1=O", "anion": "COC(=O)N1CC(SC)[CH-]C1=O", "electron_affinity_kj_per_mol": 219}
{"radical": "[C]#CCCC(Br)CF", "anion": "[C-]#CCCC(Br)CF", "electron_affinity_kj_per_mol": 317}
{"radical": "[CH2]C(=O)C1COC1=O", "anion": "[CH2-]C(=O)C1COC1=O", "electron_affinity_kj_per_mol": 233}
{"radical": "CC(=O)[C]1COC1=O", "anion": "CC(=O)[C-]1COC1=O", "electron_affinity_kj_per_mol": 297}
{"radical": "[CH2]S(=O)(=O)c1ccncc1Br", "anion": "[CH2-]S(=O)(=O)c1ccncc1Br", "electron_affinity_kj_per_mol": 275}
{"radical": "c1cnc2c(n1)CC[N]2", "anion": "c1cnc2c(n1)CC[N-]2", "electron_affinity_kj_per_mol": 200}